Electron affinities of radicals, calculated (isolated molecules, 298.15 K, from a machine-learned potential, ±0.5 kcal/mol)

radical,anion,electron affinity (kcal/mol)
[C]#CCCP(=O)(OC)OC,[C-]#CCCP(=O)(OC)OC,74.8
[C]#CCCOP(C)(=O)OC,[C-]#CCCOP(C)(=O)OC,75.6
[C]#CCP(=O)(OC)OC,[C-]#CCP(=O)(OC)OC,79.2
[O]P(=O)(O)Cc1ccncc1,O=P([O-])(O)Cc1ccncc1,105.5
[O]P(=O)(O)C[N+](=O)[O-],O=[N+]([O-])CP(=O)([O-])O,114.6